## Isomers of C6H10N2O2 (calculated, gas phase, 298.15 K, ±0.2 kcal/mol)

isomer,enthalpy above the lowest of these (kcal/mol)
CC(=O)N/C=C/[C@H](N)C=O,2.5
CC(=O)N/C=C\[C@H](N)C=O,0.0